Enthalpies of isomers (calculated, gas phase, 298.15 K):

C5H12NP (±0.17 kcal/mol)

isomer,enthalpy above the lowest of these (kcal/mol)
CC/N=C/P(C)C,0.0
CC/N=C\P(C)C,2.7

C10H18N2O (±0.2 kcal/mol)

isomer,enthalpy above the lowest of these (kcal/mol)
CC(=O)N[C@H]1CCC[C@@H](C2CC2)N1,0.0
CC(=O)N[C@H]1CCC[C@H](C2CC2)N1,0.8

C10H18O (±0.2 kcal/mol)

isomer,enthalpy above the lowest of these (kcal/mol)
C1CCO[C@H]2CCC[C@H]2CC1,0.0
C1CCO[C@H]2CCC[C@@H]2CC1,2.6

C18H28N4S (±0.3 kcal/mol)

isomer,enthalpy above the lowest of these (kcal/mol)
CN(c1nnccc1S)[C@H]1CCC[C@H]2C[C@@H]3CCCC[C@H]3N[C@H]21,0.0
CN(c1nnccc1S)[C@H]1CCC[C@H]2C[C@@H]3CCCC[C@@H]3N[C@H]21,4.0
CN(c1nnccc1S)[C@H]1CCC[C@H]2C[C@@H]3CCCC[C@H]3N[C@@H]21,7.9
CN(c1nnccc1S)[C@H]1CCC[C@@H]2C[C@H]3CCCC[C@H]3N[C@H]21,12.0

C13H15F3 (±0.3 kcal/mol)

isomer,enthalpy above the lowest of these (kcal/mol)
FC(F)(F)[C@H]1CCC[C@@H]1Cc1ccccc1,0.0
FC(F)(F)[C@H]1CCC[C@H]1Cc1ccccc1,2.6

C7H8N2O (±0.5 kcal/mol)

isomer,enthalpy above the lowest of these (kcal/mol)
CC(=O)Cc1ncccn1,0.0
CCc1nccc(C=O)n1,2.8
C=Cc1ccnc(CO)n1,11.9
CC#Cc1cc(CO)[nH]n1,47.9

C10H12BrFS (±0.6 kcal/mol)

isomer,enthalpy above the lowest of these (kcal/mol)
F[C@H]1CCCc2scc(Br)c2CC1,0.0
CSCC[C@H](Br)c1ccc(F)cc1,0.3

C15H12N4O3S (±1 kcal/mol)

isomer,enthalpy above the lowest of these (kcal/mol)
NS(=O)(=O)c1cccc(C(=O)Nc2ncc3ccccc3n2)c1,0.0
O=C(Oc1c2c(cc3ccccc13)CCSCO2)c1nn[nH]n1,47.9
CN[C@H]1CSc2nc(C(=O)Oc3coc4ccccc34)nnc21,58.8